# Computed conformers (isolated molecules, atoms numbered as in the SMILES, hydrogens last, ±0.4 kJ/mol)

## CS(=O)(=O)[C@@H]1C[C@H]2CCCC[C@@H]2[C@@H]1/C=N/O

conformer  shape                                                                                                      ΔE (kJ/mol)
1          C1-S2-C5-C6 179°; C12-C13-C14-N15 123°; C14-N15-O16-H35 180°; C6 on C7 equatorial; C13 on C12 equatorial   0.0
2          C1-S2-C5-C6 -66°; C12-C13-C14-N15 114°; C14-N15-O16-H35 -176°; C6 on C7 equatorial; C13 on C12 equatorial  8.7
3          C1-S2-C5-C6 63°; C12-C13-C14-N15 125°; C14-N15-O16-H35 -179°; C6 on C7 equatorial; C13 on C12 equatorial   13.6
4          C1-S2-C5-C6 -68°; C12-C13-C14-N15 -8°; C14-N15-O16-H35 179°; C6 on C7 equatorial; C13 on C12 equatorial    15.0

## FCNCCl

conformer  shape                                ΔE (kJ/mol)
1          F1-C2-N3-C4 -74°; C2-N3-C4-Cl5 75°   0.0
2          F1-C2-N3-C4 -90°; C2-N3-C4-Cl5 -70°  3.1
3          F1-C2-N3-C4 63°; C2-N3-C4-Cl5 79°    5.9
4          F1-C2-N3-C4 64°; C2-N3-C4-Cl5 146°   7.7

## CC[Si](C)(C)[C@@H](CO)CS(=O)(=O)c1nc(C(F)(F)F)cnc1C

conformer  shape                                                                                                                             ΔE (kJ/mol)
1          C1-C2-Si3-C4 176°; C2-Si3-C6-C7 53°; Si3-C6-C7-O8 74°; C6-C7-O8-H38 88°; Si3-C6-C9-S10 -180°; hydrogen bond O8-H···O11 2.12 Å     0.0
2          C1-C2-Si3-C4 175°; C2-Si3-C6-C7 55°; Si3-C6-C7-O8 76°; C6-C7-O8-H38 87°; Si3-C6-C9-S10 -178°; hydrogen bond O8-H···O12 2.12 Å     1.0
3          C1-C2-Si3-C4 66°; C2-Si3-C6-C7 -177°; Si3-C6-C7-O8 -152°; C6-C7-O8-H38 -63°; Si3-C6-C9-S10 156°; hydrogen bond O8-H···O11 1.94 Å  2.4
4          C1-C2-Si3-C4 60°; C2-Si3-C6-C7 -60°; Si3-C6-C7-O8 80°; C6-C7-O8-H38 89°; Si3-C6-C9-S10 179°; hydrogen bond O8-H···O11 2.15 Å      2.8
5          C1-C2-Si3-C4 71°; C2-Si3-C6-C7 -173°; Si3-C6-C7-O8 -151°; C6-C7-O8-H38 -67°; Si3-C6-C9-S10 160°; hydrogen bond O8-H···O12 1.94 Å  5.4